## Calculated conformers (isolated molecules, atoms numbered as in the SMILES, hydrogens last, from a machine-learned potential, ±0.1 kcal/mol)

### C=C(C(N)=O)[C@]1(O)C[C@H]([C@H](O)OC/C=N\O)CN1C[N+](=O)[O-]

conformer: shape | energy above the lowest (kcal/mol)
- 1: C1-C2-C3-N4 -29°; C2-C3-N4-H25 -176°; C1-C2-C6-O7 -123°; C2-C6-O7-H27 -46°; C8-C9-C10-O11 -53°; hydrogen bond O7-H···O5 1.83 Å; hydrogen bond O11-H···N18 2.13 Å | 0.00
- 2: C1-C2-C3-N4 -26°; C2-C3-N4-H25 -14°; C1-C2-C6-O7 -129°; C2-C6-O7-H27 -43°; C8-C9-C10-O11 -179°; hydrogen bond O7-H···O5 1.81 Å; hydrogen bond O11-H···O16 2.03 Å | 2.25
- 3: C1-C2-C3-N4 -27°; C2-C3-N4-H25 -14°; C1-C2-C6-O7 -129°; C2-C6-O7-H27 -41°; C8-C9-C10-O11 -176°; hydrogen bond O7-H···O5 1.80 Å | 2.56
- 4: C1-C2-C3-N4 174°; C2-C3-N4-H25 -20°; C1-C2-C6-O7 -132°; C2-C6-O7-H27 169°; C8-C9-C10-O11 -172°; hydrogen bond N4-H···O7 1.95 Å; hydrogen bond O7-H···O21 1.99 Å | 3.03
- 5: C1-C2-C3-N4 25°; C2-C3-N4-H25 176°; C1-C2-C6-O7 -147°; C2-C6-O7-H27 -54°; C8-C9-C10-O11 179°; hydrogen bond O7-H···O5 1.93 Å; hydrogen bond O11-H···O16 1.99 Å | 5.47

### C=C(C(N)=O)[C@]1(O)C[C@H]([C@@H](O)OC/C=N/O)CN1C[N+](=O)[O-]

- 1: C1-C2-C3-N4 -147°; C2-C3-N4-H25 16°; C1-C2-C6-O7 -4°; C2-C6-O7-H27 -66°; C8-C9-C10-O11 52°; hydrogen bond N4-H···N18 2.25 Å; hydrogen bond N4-H···O21 2.18 Å; hydrogen bond O16-H···O21 2.16 Å | 0.00
- 2: C1-C2-C3-N4 -28°; C2-C3-N4-H25 -14°; C1-C2-C6-O7 -125°; C2-C6-O7-H27 -44°; C8-C9-C10-O11 177°; hydrogen bond O7-H···O5 1.82 Å | 1.69
- 3: C1-C2-C3-N4 50°; C2-C3-N4-H25 173°; C1-C2-C6-O7 -132°; C2-C6-O7-H27 171°; C8-C9-C10-O11 62°; hydrogen bond O7-H···O21 2.04 Å | 2.08
- 4: C1-C2-C3-N4 -30°; C2-C3-N4-H25 -176°; C1-C2-C6-O7 -126°; C2-C6-O7-H27 -43°; C8-C9-C10-O11 -56°; hydrogen bond O7-H···O5 1.82 Å | 3.34
- 5: C1-C2-C3-N4 -27°; C2-C3-N4-H25 -15°; C1-C2-C6-O7 -129°; C2-C6-O7-H27 -42°; C8-C9-C10-O11 58°; hydrogen bond O7-H···O5 1.81 Å | 3.42

### C=C(C(N)=O)[C@]1(O)C[C@H]([C@@H](O)OC/C=N\O)CN1C[N+](=O)[O-]

- 1: C1-C2-C3-N4 -26°; C2-C3-N4-H25 -13°; C1-C2-C6-O7 -129°; C2-C6-O7-H27 -41°; C8-C9-C10-O11 60°; hydrogen bond O7-H···O5 1.80 Å | 0.00
- 2: C1-C2-C3-N4 24°; C2-C3-N4-H25 16°; C1-C2-C6-O7 -147°; C2-C6-O7-H27 -54°; C8-C9-C10-O11 -179°; hydrogen bond O7-H···O5 1.93 Å | 2.27
- 3: C1-C2-C3-N4 -136°; C2-C3-N4-H25 -6°; C1-C2-C6-O7 -7°; C2-C6-O7-H27 -64°; C8-C9-C10-O11 -63°; hydrogen bond N4-H···N18 2.25 Å; hydrogen bond N4-H···O22 2.25 Å; hydrogen bond O16-H···O5 2.15 Å | 4.26
- 4: C1-C2-C3-N4 -149°; C2-C3-N4-H25 171°; C1-C2-C6-O7 -3°; C2-C6-O7-H27 -64°; C8-C9-C10-O11 64°; hydrogen bond N4-H···N18 2.19 Å; hydrogen bond N4-H···O21 2.20 Å | 5.57
- 5: C1-C2-C3-N4 -151°; C2-C3-N4-H25 171°; C1-C2-C6-O7 -2°; C2-C6-O7-H27 -66°; C8-C9-C10-O11 63°; hydrogen bond N4-H···N18 2.18 Å; hydrogen bond N4-H···O21 2.22 Å | 5.64

### CC(=O)OBCCC(=O)O

- 1: C1-C2-O4-B5 -152°; C2-O4-B5-C6 -169°; O4-B5-C6-C7 -137°; B5-C6-C7-C8 44°; C6-C7-C8-O9 -18° | 0.00
- 2: C1-C2-O4-B5 157°; C2-O4-B5-C6 173°; O4-B5-C6-C7 -51°; B5-C6-C7-C8 -59°; C6-C7-C8-O9 -151° | 2.95
- 3: C1-C2-O4-B5 -152°; C2-O4-B5-C6 -173°; O4-B5-C6-C7 4°; B5-C6-C7-C8 180°; C6-C7-C8-O9 -101° | 3.32
- 4: C1-C2-O4-B5 155°; C2-O4-B5-C6 176°; O4-B5-C6-C7 -163°; B5-C6-C7-C8 -176°; C6-C7-C8-O9 -107° | 4.27
- 5: C1-C2-O4-B5 154°; C2-O4-B5-C6 -9°; O4-B5-C6-C7 -159°; B5-C6-C7-C8 -177°; C6-C7-C8-O9 -110° | 4.77

### CC[Si@](C)(CNC)O[C@H](c1cocn1)[C@H](C)O

- 1: C1-C2-Si3-C4 -58°; C2-Si3-C5-N6 -47°; Si3-C5-N6-C7 -180°; C2-Si3-O8-C9 -170°; Si3-O8-C9-C10 -104°; hydrogen bond O17-H···N14 1.98 Å | 0.00
- 2: C1-C2-Si3-C4 176°; C2-Si3-C5-N6 168°; Si3-C5-N6-C7 -180°; C2-Si3-O8-C9 -106°; Si3-O8-C9-C10 -106°; hydrogen bond O17-H···N14 1.99 Å | 0.74
- 3: C1-C2-Si3-C4 -178°; C2-Si3-C5-N6 57°; Si3-C5-N6-C7 179°; C2-Si3-O8-C9 -152°; Si3-O8-C9-C10 -110°; hydrogen bond O17-H···N14 2.01 Å | 2.50
- 4: C1-C2-Si3-C4 155°; C2-Si3-C5-N6 64°; Si3-C5-N6-C7 -177°; C2-Si3-O8-C9 27°; Si3-O8-C9-C10 -137° | 4.22
- 5: C1-C2-Si3-C4 -67°; C2-Si3-C5-N6 161°; Si3-C5-N6-C7 71°; C2-Si3-O8-C9 -82°; Si3-O8-C9-C10 -90°; hydrogen bond O17-H···O8 2.21 Å | 4.39

### CC[Si@](C)(CNC)O[C@H](c1cocn1)[C@@H](C)O

- 1: C1-C2-Si3-C4 63°; C2-Si3-C5-N6 -47°; Si3-C5-N6-C7 179°; C2-Si3-O8-C9 -172°; Si3-O8-C9-C10 -104°; hydrogen bond O17-H···N14 2.07 Å | 0.00
- 2: C1-C2-Si3-C4 -46°; C2-Si3-C5-N6 -171°; Si3-C5-N6-C7 -177°; C2-Si3-O8-C9 68°; Si3-O8-C9-C10 -96°; hydrogen bond N6-H···O17 2.24 Å | 0.25
- 3: C1-C2-Si3-C4 -52°; C2-Si3-C5-N6 79°; Si3-C5-N6-C7 -177°; C2-Si3-O8-C9 -155°; Si3-O8-C9-C10 -67°; hydrogen bond O17-H···O8 2.25 Å | 1.69
- 4: C1-C2-Si3-C4 -178°; C2-Si3-C5-N6 68°; Si3-C5-N6-C7 -177°; C2-Si3-O8-C9 -48°; Si3-O8-C9-C10 -87°; hydrogen bond O17-H···O8 2.21 Å | 2.00
- 5: C1-C2-Si3-C4 173°; C2-Si3-C5-N6 60°; Si3-C5-N6-C7 -179°; C2-Si3-O8-C9 158°; Si3-O8-C9-C10 -147°; hydrogen bond O17-H···N14 2.08 Å | 2.45